Reaction thermochemistry (calculated, gas phase, 298.15 K, ±0.03 eV)

reaction: type | reaction enthalpy (eV)
O=C(O)CNC(=O)NCF + methanol, CO -> COC(=O)CNC(=O)NCF + water, O: esterification with methanol | -0.227
O=C(O)CNC(=O)NCF + methane, C -> CCNC(=O)NCF + formic acid, O=CO: exchange of groups with methane | 0.378
O=C(O)CNC(=O)NCF + chlorine, ClCl -> O=C(O)CNC(=O)NC(F)Cl + hydrogen chloride, Cl: chlorination of a saturated carbon | -1.261
O=C(O)CNC(=O)NCF + water, O -> NCF + O=C(O)CNC(=O)O: hydrolysis of the C(=O)-N bond | -0.002